Conformers of CC[C@H]1CC[C@@H]1SC, calculated (isolated molecules, atoms numbered as in the SMILES, hydrogens last, machine-learned potential, ±0.1 kcal/mol):

conformer,shape,ΔE (kcal/mol)
1,C1-C2-C3-C4 -173°; C5-C6-S7-C8 70°,0.00
2,C1-C2-C3-C4 69°; C5-C6-S7-C8 74°,0.01
3,C1-C2-C3-C4 70°; C5-C6-S7-C8 -54°,0.03
4,C1-C2-C3-C4 -176°; C5-C6-S7-C8 -59°,0.22